Computed positions (Å), a relaxed molecule. Atoms in no particular order

14
C5H7ClO
O -0.854 -0.341 -1.804
H 1.239 -0.921 0.813
H -0.985 1.482 2.534
C 0.156 0.620 -1.687
C -0.285 0.819 2.047
H -0.122 -1.988 0.500
C -0.677 -0.016 1.086
C 0.239 -0.964 0.376
Cl 0.988 1.065 -3.165
H 0.745 0.854 2.377
H -1.713 -0.025 0.774
H 0.987 -1.378 -1.664
C 0.359 -0.696 -1.101
H -0.075 1.488 -1.086

Bonds of each atom but hydrogen, with their lengths:
O1: C4 1.399, C13 1.446
C4: O1 1.399, Cl9 1.753, C13 1.455, H14 1.081
C5: H3 1.080, C7 1.332, H10 1.082
C7: C5 1.332, C8 1.497, H11 1.082
C8: H2 1.092, H6 1.093, C7 1.497, C13 1.506
Cl9: C4 1.753
C13: O1 1.446, C4 1.455, C8 1.506, H12 1.085

Double bond: C5=C7

SMILES: C=CC[C@H]1O[C@@H]1Cl

Atoms in the order of the SMILES: C5, C7, C8, C13, O1, C4, Cl9